Computed conformers (isolated molecules, atoms numbered as in the SMILES, hydrogens last, ±0.1 kcal/mol)

CC(C)(C)[C@H]1COC(=O)[C@H]1C(=O)O

conformer: shape | ΔE (kcal/mol)
1: C1-C2-C5-C6 -179°; C8-C10-C11-O12 -139°; C10-C11-O13-H27 -179° | 0.00
2: C1-C2-C5-C6 68°; C8-C10-C11-O12 -178°; C10-C11-O13-H27 -7°; hydrogen bond O13-H···O9 1.79 Å | 0.27
3: C1-C2-C5-C6 -58°; C8-C10-C11-O12 33°; C10-C11-O13-H27 -179° | 2.54
4: C1-C2-C5-C6 78°; C8-C10-C11-O12 133°; C10-C11-O13-H27 12°; hydrogen bond O13-H···O9 1.95 Å | 3.42
5: C1-C2-C5-C6 61°; C8-C10-C11-O12 48°; C10-C11-O13-H27 5° | 5.34

CC(C)(C)[C@H]1COC(=O)[C@@H]1C(=O)O

1: C1-C2-C5-C6 178°; C8-C10-C11-O12 -139°; C10-C11-O13-H27 -14°; hydrogen bond O13-H···O9 1.85 Å | 0.00
2: C1-C2-C5-C6 64°; C8-C10-C11-O12 -85°; C10-C11-O13-H27 -176° | 1.08
3: C1-C2-C5-C6 -64°; C8-C10-C11-O12 114°; C10-C11-O13-H27 177° | 1.16
4: C1-C2-C5-C6 64°; C8-C10-C11-O12 131°; C10-C11-O13-H27 -180° | 1.75